**Conformers (computed, gas phase, atoms numbered as in the SMILES, hydrogens last, ±0.4 kJ/mol)**

**C[C@]1(N(N)C[C@@H](S)OC(F)(F)F)Oc2[nH]nc([N+](=O)[O-])c2O1**

| conformer | shape | ΔE (kJ/mol) |
| --- | --- | --- |
| 1 | C1-C2-N3-N4 180°; C2-N3-N4-H26 45°; C2-N3-C5-C6 153°; N3-C5-C6-S7 171°; C5-C6-S7-H31 -171° | 0.00 |
| 2 | C1-C2-N3-N4 177°; C2-N3-N4-H26 -41°; C2-N3-C5-C6 -165°; N3-C5-C6-S7 54°; C5-C6-S7-H31 175° | 2.82 |
| 3 | C1-C2-N3-N4 56°; C2-N3-N4-H26 -81°; C2-N3-C5-C6 161°; N3-C5-C6-S7 172°; C5-C6-S7-H31 -170° | 5.17 |
| 4 | C1-C2-N3-N4 -47°; C2-N3-N4-H26 146°; C2-N3-C5-C6 -165°; N3-C5-C6-S7 48°; C5-C6-S7-H31 -180° | 6.03 |
| 5 | C1-C2-N3-N4 -46°; C2-N3-N4-H26 141°; C2-N3-C5-C6 97°; N3-C5-C6-S7 174°; C5-C6-S7-H31 48° | 7.84 |

**C[C@]1(N(c2nnn[nH]2)[Si](C)(C)C)C[C@H](N)[C@]1(C(F)F)S(C)(=O)=O**

| conformer | shape | ΔE (kJ/mol) |
| --- | --- | --- |
| 1 | C1-C2-N3-C4 37°; C2-N3-C4-N5 -122°; C2-N3-Si9-C10 61°; C13-C14-N15-H40 71°; C14-C16-C17-F18 176°; hydrogen bond N8-H···O23 1.94 Å; hydrogen bond N15-H···O22 2.21 Å | 0.00 |
| 2 | C1-C2-N3-C4 -124°; C2-N3-C4-N5 89°; C2-N3-Si9-C10 50°; C13-C14-N15-H40 -33°; C14-C16-C17-F18 39° | 5.40 |
| 3 | C1-C2-N3-C4 -129°; C2-N3-C4-N5 87°; C2-N3-Si9-C10 43°; C13-C14-N15-H40 -178°; C14-C16-C17-F18 44° | 16.24 |
| 4 | C1-C2-N3-C4 -134°; C2-N3-C4-N5 -56°; C2-N3-Si9-C10 34°; C13-C14-N15-H40 -33°; C14-C16-C17-F18 72°; hydrogen bond N15-H···O22 2.30 Å | 23.50 |
| 5 | C1-C2-N3-C4 -111°; C2-N3-C4-N5 72°; C2-N3-Si9-C10 -77°; C13-C14-N15-H40 68°; C14-C16-C17-F18 47°; hydrogen bond N15-H···O22 2.23 Å | 25.48 |

**C[C@]1(N(c2nnn[nH]2)[Si](C)(C)C)C[C@H](N)[C@@]1(C(F)F)S(C)(=O)=O**

| conformer | shape | ΔE (kJ/mol) |
| --- | --- | --- |
| 1 | C1-C2-N3-C4 -113°; C2-N3-C4-N5 88°; C2-N3-Si9-C10 -81°; C13-C14-N15-H40 175°; C14-C16-C17-F18 56°; hydrogen bond N8-H···O22 2.02 Å | 0.00 |
| 2 | C1-C2-N3-C4 -105°; C2-N3-C4-N5 83°; C2-N3-Si9-C10 159°; C13-C14-N15-H40 64°; C14-C16-C17-F18 44°; hydrogen bond N8-H···O22 2.06 Å | 5.89 |
| 3 | C1-C2-N3-C4 32°; C2-N3-C4-N5 -112°; C2-N3-Si9-C10 -61°; C13-C14-N15-H40 -179°; C14-C16-C17-F18 -164°; hydrogen bond N8-H···O22 1.83 Å | 10.77 |
| 4 | C1-C2-N3-C4 -138°; C2-N3-C4-N5 87°; C2-N3-Si9-C10 171°; C13-C14-N15-H40 46°; C14-C16-C17-F18 -53°; hydrogen bond N8-H···O22 1.95 Å | 16.02 |

**C[C@]1(N(c2nnn[nH]2)[Si](C)(C)C)C[C@@H](N)[C@]1(C(F)F)S(C)(=O)=O**

| conformer | shape | ΔE (kJ/mol) |
| --- | --- | --- |
| 1 | C1-C2-N3-C4 45°; C2-N3-C4-N5 -136°; C2-N3-Si9-C10 -154°; C13-C14-N15-H40 -93°; C14-C16-C17-F18 51°; hydrogen bond N8-H···O23 1.82 Å | 0.00 |
| 2 | C1-C2-N3-C4 35°; C2-N3-C4-N5 -119°; C2-N3-Si9-C10 -178°; C13-C14-N15-H40 -67°; C14-C16-C17-F18 -70°; hydrogen bond N8-H···O22 1.92 Å | 0.34 |
| 3 | C1-C2-N3-C4 63°; C2-N3-C4-N5 -61°; C2-N3-Si9-C10 156°; C13-C14-N15-H40 -44°; C14-C16-C17-F18 179° | 2.80 |
| 4 | C1-C2-N3-C4 77°; C2-N3-C4-N5 -9°; C2-N3-Si9-C10 127°; C13-C14-N15-H40 179°; C14-C16-C17-F18 -72° | 6.37 |
| 5 | C1-C2-N3-C4 -123°; C2-N3-C4-N5 -131°; C2-N3-Si9-C10 -144°; C13-C14-N15-H40 42°; C14-C16-C17-F18 -80° | 13.72 |